**Computed electron affinities of radicals (gas phase, 298.15 K, ±0.8 kcal/mol)**

| radical | anion | electron affinity (kcal/mol) |
| --- | --- | --- |
| CC(C)c1ccc2noc([N]C(=O)c3ncccn3)c2c1 | CC(C)c1ccc2noc([N-]C(=O)c3ncccn3)c2c1 | 67.5 |
| CC(C)c1cccc2cc3c(c(CCO)c12)[N]CN3CNC1CC1 | CC(C)c1cccc2cc3c(c(CCO)c12)[N-]CN3CNC1CC1 | 48.6 |
| CC(C)c1cccc2cc3c(c(CCO)c12)NCN3C[N]C1CC1 | CC(C)c1cccc2cc3c(c(CCO)c12)NCN3C[N-]C1CC1 | 34.6 |
| CC(C)c1ccccc1C(=O)[N]c1nnns1 | CC(C)c1ccccc1C(=O)[N-]c1nnns1 | 95.8 |